Geometry (calculated, isolated molecules, Å, at the energy minimum):

48
C17H29NO
C -1.119 1.107 -1.228
H 3.221 -0.572 -0.010
H 3.655 -2.801 0.815
H -0.796 1.466 0.790
H 1.196 -0.304 2.248
O -2.352 1.668 -1.077
H 3.681 -0.496 1.676
H -2.622 -0.214 2.618
C -2.796 -1.697 0.467
C 0.749 2.484 -0.290
H -2.737 -2.731 0.840
N -1.690 -0.861 0.884
H 1.631 -2.666 -0.710
H -0.162 0.039 -2.865
H -0.861 3.885 0.130
H 0.283 -2.397 1.988
H -0.874 -0.012 2.613
H 1.254 2.672 0.660
H 1.647 -4.016 0.399
C 1.558 -2.929 0.350
H 2.589 -2.580 2.185
H -2.843 -1.722 -0.621
C 2.883 -0.815 1.002
C 0.581 -0.074 0.163
H -1.578 -1.615 2.888
C 0.190 -2.520 0.907
H -0.522 -3.334 0.756
H -2.563 0.481 -4.113
C 2.724 -2.325 1.129
C -1.019 0.555 -2.467
H 2.402 3.181 -1.487
H 1.151 -0.273 -0.751
H -0.551 3.641 -1.586
H -3.727 -1.266 0.837
C -0.076 3.728 -0.609
C 1.814 2.272 -1.359
H 1.353 2.037 -2.319
H 0.565 4.610 -0.624
H 2.501 1.466 -1.102
C -1.682 -0.679 2.320
H 1.933 1.042 1.426
C -2.273 0.783 -3.122
H -0.678 -1.520 -0.748
C -0.416 -1.261 0.280
C -0.172 1.254 -0.081
C -3.037 1.461 -2.233
C 1.624 0.006 1.292
H -4.039 1.846 -2.261

Structure: CC(C)[C@@H](c1ccco1)[C@H]1CCCCC[C@H]1N(C)C

30
C9H17N2PS
C 0.565 -1.395 -2.065
H -1.458 -0.277 0.542
S 2.139 0.609 0.248
H -0.219 -0.422 2.730
C -1.331 2.512 0.265
N 3.994 0.901 2.214
H 0.477 -0.520 -2.708
P -0.886 1.390 -1.117
H -3.012 1.949 -2.124
H 1.556 -1.382 -1.611
C 0.581 0.043 0.785
H -1.158 -2.727 0.629
H 0.587 -2.671 0.386
C -0.591 -0.161 -0.121
H -2.534 0.315 -2.566
H -0.430 -3.577 -0.738
H -3.225 0.629 -0.959
H -0.447 2.717 0.868
H -1.690 3.455 -0.145
N 1.807 0.214 2.772
C 2.686 0.596 1.898
C 0.623 -0.097 2.137
C -0.374 -2.675 -0.128
H -1.491 -1.498 -1.507
H -2.105 2.084 0.905
H 0.501 -2.286 -2.690
C -0.524 -1.433 -0.998
H 4.112 1.074 3.200
H 4.422 1.606 1.639
C -2.577 1.026 -1.743

Structure: CC(C)[C@@H](c1cnc(N)s1)P(C)C

27
C10H10N6S
H 0.007 2.063 -2.040
N 3.505 -2.345 -0.160
H -2.014 -2.987 -0.527
N 0.174 3.436 -0.546
H -3.188 -0.819 -0.306
C -1.113 -2.475 -0.861
H -2.313 0.700 -0.156
S 2.673 -1.614 -1.424
C 0.674 2.999 2.967
C 0.497 2.652 1.580
N 1.711 -1.509 0.871
H -0.258 -3.085 -0.575
C 0.155 2.175 -0.974
H -2.358 -0.146 -1.705
H 0.181 -0.255 -1.810
N 0.814 3.232 4.092
H -0.987 -1.169 0.834
C -2.296 -0.283 -0.623
C 0.306 1.058 -0.152
H 0.636 0.523 1.916
C 1.455 -1.119 -0.355
C -1.051 -1.079 -0.253
H -1.147 -2.416 -1.951
N 2.877 -2.196 0.941
N 0.343 3.685 0.744
C 0.224 -0.339 -0.721
C 0.491 1.313 1.193

Structure: CC(C)[C@@H](c1cnnc(C#N)c1)c1nnns1

37
C10H15BClF2N3O5
F 5.265 1.534 3.801
H -0.732 -3.306 0.158
H -0.634 0.249 3.664
C 2.447 -0.969 1.640
H -2.246 -3.074 1.035
O -1.199 2.395 -2.289
H -2.207 -0.648 0.473
H -1.973 -2.459 -1.974
H -1.198 1.183 -5.353
O 3.951 0.226 2.689
H -3.400 -2.317 -0.946
B -0.215 0.470 1.795
C -0.358 -0.662 -0.607
C 4.004 1.408 3.378
C -1.646 -1.369 -0.132
Cl 0.193 3.071 -5.132
C -2.520 -1.788 -1.309
F 3.213 1.364 4.470
H -0.956 1.988 0.819
H 0.228 -1.375 -1.192
O 1.385 -1.271 0.904
C -1.178 2.030 -4.678
N -0.697 0.339 -2.913
H 3.032 -1.827 1.944
H 3.708 2.257 2.768
O -0.916 1.626 1.715
N 2.742 0.235 1.941
N -0.966 1.668 -1.123
C 0.550 -0.149 0.528
H 1.212 0.617 0.115
H -2.860 -0.938 -1.899
H -2.083 2.621 -4.774
O -0.173 -0.218 2.963
C -0.678 0.465 -1.539
H -0.762 -2.324 1.623
C -1.013 1.535 -3.292
C -1.321 -2.586 0.729

Structure: CC(C)[C@@H](c1noc(CCl)n1)[C@H](O/C=N/OC(F)F)B(O)O

28
C8H16BBrO2
C 0.678 -2.338 -0.599
H 0.230 1.572 -1.560
H -1.273 2.893 0.641
O -0.536 -1.106 2.171
H -2.336 0.899 1.288
Br -1.963 -0.406 -2.255
H 2.576 0.560 -0.717
H -3.275 1.105 -0.185
C 0.914 -0.850 -0.834
H -0.330 -2.634 -0.886
H 1.379 -2.923 -1.195
H 0.823 -2.604 0.448
C -1.559 -0.237 -0.326
H -1.717 2.702 -1.044
H 0.736 -0.647 -1.894
H 3.033 -1.076 -1.174
H 2.632 -0.721 0.501
C -1.338 2.172 -0.173
C 2.369 -0.495 -0.534
C -2.265 1.001 0.202
C 0.033 1.532 -0.488
H 0.853 2.066 -0.006
H -0.301 -1.133 3.102
C -0.077 0.051 -0.063
B 0.149 -0.131 1.510
O 1.013 0.628 2.247
H -1.914 -1.169 0.097
H 1.469 1.290 1.727

Structure: CC(C)[C@@]1(B(O)O)CCC[C@H]1Br

37
C9H22BN2O2P
B -0.201 -0.178 -0.739
H -0.974 -0.983 3.372
H 0.517 -3.751 -3.153
N -0.956 2.796 -0.534
C 1.037 1.832 0.233
H 0.916 4.524 0.097
H 1.237 2.420 1.141
H 0.635 4.585 -1.654
H 2.247 -0.213 1.674
C 0.614 -2.907 -2.469
P -1.046 -2.478 -1.837
C -1.328 -3.958 -0.807
H -1.336 -1.450 1.707
C -0.067 0.807 0.514
H 1.475 -1.149 2.951
N 0.477 2.675 -0.830
H 1.022 -2.061 -3.016
H -2.012 0.036 2.381
C -1.252 1.801 0.507
H 0.382 1.194 -1.957
H 1.221 -1.592 1.264
H -2.223 1.347 0.313
H 1.975 1.402 -0.117
C 0.109 0.154 1.892
H -1.299 2.295 1.482
H -1.471 -4.818 -1.462
H -0.485 -4.146 -0.141
C -1.130 -0.605 2.361
H 1.289 -3.181 -1.656
O 0.095 0.258 -1.993
H -1.417 2.501 -1.387
H 0.270 0.980 2.597
H -2.233 -3.827 -0.216
C 1.338 -0.749 1.946
C 1.074 4.000 -0.851
H 2.143 3.897 -1.036
O -0.641 -1.461 -0.579

Structure: CC(C)[C@@]1(B(O)OP(C)C)CNN(C)C1